Bonds broken and formed (calculated, isolated molecules, 298.15 K, bond dissociation enthalpies in kcal/mol, ±0.5 kcal/mol)

C#CCCB[SiH3] + CCl → C + C#CCC(Cl)B[SiH3]; broken H-C in C#CCCB[SiH3] 90.3, C-Cl in CCl 83.6; formed H-C in C 104.7, C-Cl in C#CCC(Cl)B[SiH3] 76.2; ΔH 173.9 - 180.9 = -7.0 kcal/mol